**Calculated conformers (gas phase, atoms numbered as in the SMILES, hydrogens last, ±0.4 kJ/mol)**

**C[Si](C)(C/C=N/O)c1ncncn1**

{"conformer": "1", "shape": "C1-Si2-C4-C5 -57°; Si2-C4-C5-N6 101°; C5-N6-O7-H23 -179°; C1-Si2-C8-N9 -53°", "energy_above_the_lowest_kj_per_mol": 0.0}
{"conformer": "2", "shape": "C1-Si2-C4-C5 180°; Si2-C4-C5-N6 -103°; C5-N6-O7-H23 178°; C1-Si2-C8-N9 -64°", "energy_above_the_lowest_kj_per_mol": 0.0}
{"conformer": "3", "shape": "C1-Si2-C4-C5 -59°; Si2-C4-C5-N6 101°; C5-N6-O7-H23 -178°; C1-Si2-C8-N9 -48°", "energy_above_the_lowest_kj_per_mol": 0.1}
{"conformer": "4", "shape": "C1-Si2-C4-C5 65°; Si2-C4-C5-N6 -1°; C5-N6-O7-H23 180°; C1-Si2-C8-N9 -61°", "energy_above_the_lowest_kj_per_mol": 1.7}

**C[Si](C)(C/C=N\O)c1ncncn1**

{"conformer": "1", "shape": "C1-Si2-C4-C5 53°; Si2-C4-C5-N6 -90°; C5-N6-O7-H23 -178°; C1-Si2-C8-N9 -126°", "energy_above_the_lowest_kj_per_mol": 0.0}
{"conformer": "2", "shape": "C1-Si2-C4-C5 -62°; Si2-C4-C5-N6 -90°; C5-N6-O7-H23 -177°; C1-Si2-C8-N9 62°", "energy_above_the_lowest_kj_per_mol": 4.0}
{"conformer": "3", "shape": "C1-Si2-C4-C5 -65°; Si2-C4-C5-N6 91°; C5-N6-O7-H23 178°; C1-Si2-C8-N9 -158°", "energy_above_the_lowest_kj_per_mol": 4.1}